Reaction enthalpies from bond strengths (calculated, isolated molecules, 298.15 K, bond dissociation enthalpies in kJ/mol, machine-learned potential, ±2 kJ/mol)

COc1ccc(CO)o1 + [H][H] (hydrogen) → COc1ccco1 (2-methoxyfuran) + CO (methanol): ΔH -16 kJ/mol
  broken: C-C in COc1ccc(CO)o1 456, H-H in [H][H] (hydrogen) 435
  formed: C-H in COc1ccco1 (2-methoxyfuran) 505, C-H in CO (methanol) 402